Calculated reaction thermochemistry (isolated molecules, 298.15 K, ±0.02 eV)

| reaction | reaction enthalpy (eV) |
| --- | --- |
| CC#CCCCC=O + [H][H] = CC#CCCCCO | -0.715 |
| CC#CCCCC=O + C#N = CC#CCCCC(O)C#N | -0.557 |
| CC#CCCCC=O + CO = CC#CCCCC(O)OC | -0.474 |
| CC#CCCCC=O + CN = CC#CCCCC=NC + O | -0.152 |
| CC#CCCCCl + ClCl = ClCC#CCCCCl + Cl | -1.065 |
| CC#CCCCCl + ClCl = CC#CCC(Cl)CCl + Cl | -1.280 |
| CC#CCCCCl + C = CC#CCCC + CCl | 0.225 |
| CC#CCCCCl + [H][H] = CC=CCCCCl | -1.664 |
| CC#CCCCO + ClCl = OCCCC#CCCl + Cl | -1.066 |
| CC#CCCCO = C=CCC#CC + O | 0.412 |
| CC#CCCCO + ClCl = CC#CCC(Cl)CO + Cl | -1.370 |
| CC#CCCCO + C = C#CCCCO + CC | 0.296 |